Bond dissociation enthalpies (computed, gas phase, 298.15 K, from a machine-learned potential, ±0.02 eV)

O=C(NCOCCc1ccc(OC(F)(F)F)cc1)c1cccnc1

{"bond": "C-N", "radicals_formed": "O=[C]c1cccnc1 + [NH]COCCc1ccc(OC(F)(F)F)cc1", "bond_dissociation_enthalpy_ev": 4.324}
{"bond": "C-N", "radicals_formed": "[NH]C(=O)c1cccnc1 + [CH2]OCCc1ccc(OC(F)(F)F)cc1", "bond_dissociation_enthalpy_ev": 4.228}
{"bond": "C-O", "radicals_formed": "[CH2]NC(=O)c1cccnc1 + [O]CCc1ccc(OC(F)(F)F)cc1", "bond_dissociation_enthalpy_ev": 3.662}
{"bond": "C-O", "radicals_formed": "[O]CNC(=O)c1cccnc1 + [CH2]Cc1ccc(OC(F)(F)F)cc1", "bond_dissociation_enthalpy_ev": 3.878}
{"bond": "C-C", "radicals_formed": "[CH2]OCNC(=O)c1cccnc1 + [CH2]c1ccc(OC(F)(F)F)cc1", "bond_dissociation_enthalpy_ev": 3.370}
{"bond": "C-C", "radicals_formed": "[CH2]COCNC(=O)c1cccnc1 + FC(F)(F)Oc1cc[c]cc1", "bond_dissociation_enthalpy_ev": 4.609}
{"bond": "C-O", "radicals_formed": "O=C(NCOCCc1cc[c]cc1)c1cccnc1 + [O]C(F)(F)F", "bond_dissociation_enthalpy_ev": 4.762}
{"bond": "C-O", "radicals_formed": "[O]c1ccc(CCOCNC(=O)c2cccnc2)cc1 + F[C](F)F", "bond_dissociation_enthalpy_ev": 3.466}
{"bond": "C-F", "radicals_formed": "O=C(NCOCCc1ccc(O[C](F)F)cc1)c1cccnc1 + [F]", "bond_dissociation_enthalpy_ev": 5.428}
{"bond": "C-C", "radicals_formed": "O=[C]NCOCCc1ccc(OC(F)(F)F)cc1 + [c]1cccnc1", "bond_dissociation_enthalpy_ev": 4.466}
{"bond": "N-H", "radicals_formed": "O=C([N]COCCc1ccc(OC(F)(F)F)cc1)c1cccnc1 + [H]", "bond_dissociation_enthalpy_ev": 4.725}
{"bond": "C-H", "radicals_formed": "O=C(N[CH]OCCc1ccc(OC(F)(F)F)cc1)c1cccnc1 + [H]", "bond_dissociation_enthalpy_ev": 4.124}
{"bond": "C-H", "radicals_formed": "O=C(NCO[CH]Cc1ccc(OC(F)(F)F)cc1)c1cccnc1 + [H]", "bond_dissociation_enthalpy_ev": 4.133}
{"bond": "C-H", "radicals_formed": "O=C(NCOC[CH]c1ccc(OC(F)(F)F)cc1)c1cccnc1 + [H]", "bond_dissociation_enthalpy_ev": 3.951}
{"bond": "C-H", "radicals_formed": "O=C(NCOCCc1[c]cc(OC(F)(F)F)cc1)c1cccnc1 + [H]", "bond_dissociation_enthalpy_ev": 4.849}
{"bond": "C-H", "radicals_formed": "O=C(NCOCCc1c[c]c(OC(F)(F)F)cc1)c1cccnc1 + [H]", "bond_dissociation_enthalpy_ev": 4.949}
{"bond": "C-H", "radicals_formed": "O=C(NCOCCc1ccc(OC(F)(F)F)cc1)c1[c]ccnc1 + [H]", "bond_dissociation_enthalpy_ev": 4.744}
{"bond": "C-H", "radicals_formed": "O=C(NCOCCc1ccc(OC(F)(F)F)cc1)c1c[c]cnc1 + [H]", "bond_dissociation_enthalpy_ev": 4.933}
{"bond": "C-H", "radicals_formed": "O=C(NCOCCc1ccc(OC(F)(F)F)cc1)c1cc[c]nc1 + [H]", "bond_dissociation_enthalpy_ev": 4.668}
{"bond": "C-H", "radicals_formed": "O=C(NCOCCc1ccc(OC(F)(F)F)cc1)c1[c]nccc1 + [H]", "bond_dissociation_enthalpy_ev": 4.621}

NC(=O)C1CCN(C=O)C1

{"bond": "C-N", "radicals_formed": "[NH2] + O=[C]C1CCN(C=O)C1", "bond_dissociation_enthalpy_ev": 4.311}
{"bond": "C-C", "radicals_formed": "N[C]=O + O=CN1C[CH]CC1", "bond_dissociation_enthalpy_ev": 3.699}
{"bond": "C-N", "radicals_formed": "NC(=O)C1CC[N]C1 + [CH]=O", "bond_dissociation_enthalpy_ev": 3.959}
{"bond": "N-H", "radicals_formed": "[NH]C(=O)C1CCN(C=O)C1 + [H]", "bond_dissociation_enthalpy_ev": 4.864}
{"bond": "C-H", "radicals_formed": "NC(=O)[C]1CCN(C=O)C1 + [H]", "bond_dissociation_enthalpy_ev": 3.987}
{"bond": "C-H", "radicals_formed": "NC(=O)C1[CH]CN(C=O)C1 + [H]", "bond_dissociation_enthalpy_ev": 4.308}
{"bond": "C-H", "radicals_formed": "NC(=O)C1C[CH]N(C=O)C1 + [H]", "bond_dissociation_enthalpy_ev": 3.971}
{"bond": "C-H", "radicals_formed": "NC(=O)C1CCN([C]=O)C1 + [H]", "bond_dissociation_enthalpy_ev": 4.074}
{"bond": "C-H", "radicals_formed": "NC(=O)C1[CH]N(C=O)CC1 + [H]", "bond_dissociation_enthalpy_ev": 3.917}

COP(=O)(O)OCC(C)C

{"bond": "C-O", "radicals_formed": "[CH3] + CC(C)COP([O])(=O)O", "bond_dissociation_enthalpy_ev": 3.920}
{"bond": "O-P", "radicals_formed": "C[O] + CC(C)CO[P](=O)O", "bond_dissociation_enthalpy_ev": 4.885}
{"bond": "O-P", "radicals_formed": "CO[P](=O)OCC(C)C + [OH]", "bond_dissociation_enthalpy_ev": 5.371}
{"bond": "O-P", "radicals_formed": "CO[P](=O)O + CC(C)C[O]", "bond_dissociation_enthalpy_ev": 4.904}
{"bond": "C-O", "radicals_formed": "COP([O])(=O)O + [CH2]C(C)C", "bond_dissociation_enthalpy_ev": 4.065}
{"bond": "C-C", "radicals_formed": "[CH2]OP(=O)(O)OC + C[CH]C", "bond_dissociation_enthalpy_ev": 3.891}
{"bond": "C-C", "radicals_formed": "C[CH]COP(=O)(O)OC + [CH3]", "bond_dissociation_enthalpy_ev": 3.891}
{"bond": "C-H", "radicals_formed": "[CH2]OP(=O)(O)OCC(C)C + [H]", "bond_dissociation_enthalpy_ev": 4.325}
{"bond": "O-H", "radicals_formed": "COP([O])(=O)OCC(C)C + [H]", "bond_dissociation_enthalpy_ev": 4.926}
{"bond": "C-H", "radicals_formed": "COP(=O)(O)O[CH]C(C)C + [H]", "bond_dissociation_enthalpy_ev": 4.285}
{"bond": "C-H", "radicals_formed": "COP(=O)(O)OC[C](C)C + [H]", "bond_dissociation_enthalpy_ev": 4.233}
{"bond": "C-H", "radicals_formed": "[CH2]C(C)COP(=O)(O)OC + [H]", "bond_dissociation_enthalpy_ev": 4.422}